Calculated forces (±0.009 eV/Å), one bond to hydrogen stretched or pressed. Atoms in the order of the SMILES, hydrogens last

molecule	bond	relaxed length (Å)	length (Å)	force on H, away from its neighbour (eV/Å)	energy above the relaxed shape (eV)
OC/C=C/c1ccccc1	C6–H16	1.081	0.952	6.679	0.381
C=C[C@H](CCO)N/C=C/S(C)(=O)=O	C1–H15	1.080	1.403	-4.795	1.044